**Computed conformers (isolated molecules, atoms numbered as in the SMILES, hydrogens last, machine-learned potential, ±0.004 eV)**

OB(O)/C=C/[C@@H]1C[C@H]2OCO[C@@]2(O)[C@@H]1C(F)F:

conformer: shape | ΔE (eV)
1: H18-O1-B2-O3 175°; O1-B2-O3-H19 0°; O1-B2-C4-C5 -17°; C4-C5-C6-C7 -7°; O11-C12-O13-H28 74° | 0.000
2: H18-O1-B2-O3 -175°; O1-B2-O3-H19 0°; O1-B2-C4-C5 15°; C4-C5-C6-C7 -118°; O11-C12-O13-H28 -60° | 0.046
3: H18-O1-B2-O3 -1°; O1-B2-O3-H19 -180°; O1-B2-C4-C5 -4°; C4-C5-C6-C7 -116°; O11-C12-O13-H28 70° | 0.145
4: H18-O1-B2-O3 0°; O1-B2-O3-H19 -1°; O1-B2-C4-C5 178°; C4-C5-C6-C7 -1°; O11-C12-O13-H28 -178° | 0.186
5: H18-O1-B2-O3 0°; O1-B2-O3-H19 0°; O1-B2-C4-C5 -177°; C4-C5-C6-C7 3°; O11-C12-O13-H28 -63° | 0.251

CC(=O)C1=C[C@@H]1C(N)=O:

1: C1-C2-C4-C5 4°; C5-C6-C7-N8 158°; C6-C7-N8-H15 15° | 0.000
2: C1-C2-C4-C5 141°; C5-C6-C7-N8 145°; C6-C7-N8-H15 -9° | 0.016
3: C1-C2-C4-C5 -1°; C5-C6-C7-N8 158°; C6-C7-N8-H15 15° | 0.031
4: C1-C2-C4-C5 -49°; C5-C6-C7-N8 -75°; C6-C7-N8-H15 -21°; hydrogen bond N8-H···O3 2.18 Å | 0.031

C[S@@](=O)[C@@H]1NC(=O)[C@@H]1c1ccc(Cl)cc1:

1: C1-S2-C4-N5 -177°; C6-C8-C9-C10 -26° | 0.000
2: C1-S2-C4-N5 -81°; C6-C8-C9-C10 163° | 0.063
3: C1-S2-C4-N5 61°; C6-C8-C9-C10 19° | 0.128